## Weakest bonds (computed, isolated molecules, 298.15 K, ±2 kJ/mol)

{"molecule": "O=[N+]([O-])OC1CC(C2CC2)CO1", "weakest_bond": "N-O", "bond_dissociation_enthalpy_kj_per_mol": 167.3}